## Computed proton affinities (isolated molecules, 298.15 K, machine-learned potential, ±0.5 kcal/mol)

### COC=CP(C)C

ion formed      atom  proton affinity (kcal/mol)
COC=C[PH+](C)C  P     233.0
C[OH+]C=CP(C)C  O     184.2

### CC1(C2CCC2)OCCO1

ion formed            atom  proton affinity (kcal/mol)
CC1(C2CCC2)OCC[OH+]1  O     199.7

### CS(=O)(=O)CC(=O)C=CCC(=O)O

ion formed                      atom  proton affinity (kcal/mol)
CS(=O)(=O)CC(=O)C=CCC(O)=[OH+]  O     205.2
CS(=O)(=O)CC(=[OH+])C=CCC(=O)O  O     202.8

### COCCBBr

ion formed   atom  proton affinity (kcal/mol)
C[OH+]CCBBr  O     198.5